# Computed proton affinities (gas phase, 298.15 K, machine-learned potential, ±0.03 eV)

## CS(=O)(=O)C12CCCCCC13CCSCC3CCCO2

ion formed	atom	proton affinity (eV)
CS(=O)(=O)C12CCCCCC13CC[SH+]CC3CCCO2	S	8.986
CS(=O)(=[OH+])C12CCCCCC13CCSCC3CCCO2	O	8.965
CS(=O)(=O)C12CCCCCC13CCSCC3CCC[OH+]2	O	8.788

## CS(=O)(=O)C12SCNC1(S(N)(=O)=O)CCC2C#N

ion formed	atom	proton affinity (eV)
CS(=O)(=O)C12SC[NH2+]C1(S(N)(=O)=O)CCC2C#N	N	9.149
CS(=O)(=[OH+])C12SCNC1(S(N)(=O)=O)CCC2C#N	O	8.733
CS(=O)(=O)C12SCNC1(S(N)(=O)=[OH+])CCC2C#N	O	8.648
CS(=O)(=O)C12SCNC1(S(N)(=O)=O)CCC2C#[NH+]	N	8.412
CS(=O)(=O)C12[SH+]CNC1(S(N)(=O)=O)CCC2C#N	S	8.120

## CS(=O)(=O)C1C(C(F)(F)F)C1(F)C(F)F

ion formed	atom	proton affinity (eV)
CS(=O)(=[OH+])C1C(C(F)(F)F)C1(F)C(F)F	O	7.961

## CS(=O)(=O)C1CC(NC(=O)Nc2cnno2)CN1C(F)(F)F

ion formed	atom	proton affinity (eV)
CS(=O)(=O)C1CC(NC(=O)Nc2c[nH+]no2)CN1C(F)(F)F	N	9.066
CS(=O)(=O)C1CC(NC(=O)Nc2cn[nH+]o2)CN1C(F)(F)F	N	8.908
CS(=O)(=O)C1CC(NC(=[OH+])Nc2cnno2)CN1C(F)(F)F	O	8.812
CS(=O)(=O)C1CC(NC(=O)Nc2cnno2)C[NH+]1C(F)(F)F	N	8.701